# Geometry of C[C@H](F)[Si@@](C)(c1ncns1)[C@H](F)CCCc1ccccc1, C15H20F2N2SSi, calculated (gas phase, Å, at the energy minimum)

Rotational constants (GHz): 0.314, 0.244, 0.212

41
C[C@H](F)[Si@@](C)(c1ncns1)[C@H](F)CCCc1ccccc1
C 1.690 -1.757 -1.638
C 1.427 -0.459 -0.913
F 2.349 0.516 -1.381
Si 1.660 -0.512 0.963
C 3.335 -1.157 1.425
C 1.478 1.256 1.570
N 1.220 1.537 2.838
C 1.131 2.888 2.984
N 1.295 3.668 1.939
S 1.595 2.694 0.648
C 0.300 -1.572 1.764
F 0.751 -2.909 1.635
C -1.074 -1.487 1.129
C -1.786 -0.168 1.425
C -2.892 0.137 0.407
C -2.311 0.461 -0.943
C -2.296 -0.474 -1.977
C -1.670 -0.191 -3.189
C -1.050 1.038 -3.382
C -1.070 1.986 -2.363
C -1.695 1.697 -1.156
H 2.698 -2.120 -1.442
H 1.567 -1.623 -2.712
H 0.983 -2.517 -1.299
H 0.438 -0.078 -1.176
H 3.412 -2.218 1.193
H 3.509 -1.026 2.493
H 4.112 -0.619 0.881
H 0.925 3.317 3.953
H 0.237 -1.367 2.835
H -1.675 -2.320 1.501
H -0.980 -1.626 0.050
H -2.202 -0.198 2.433
H -1.077 0.663 1.413
H -3.567 -0.718 0.328
H -3.482 0.983 0.762
H -2.775 -1.434 -1.832
H -1.665 -0.930 -3.977
H -0.557 1.258 -4.319
H -0.592 2.945 -2.505
H -1.699 2.436 -0.364